Bonds broken and formed, calculated (gas phase, 298.15 K, bond dissociation enthalpies in kJ/mol, from a machine-learned potential, ±2 kJ/mol)

CCc1nc(-c2ccccc2)cs1 + Cl (hydrogen chloride) -> ClCc1nc(-c2ccccc2)cs1 + C (methane); broken C-C in CCc1nc(-c2ccccc2)cs1 321.6, Cl-H in Cl (hydrogen chloride) 431.1; formed C-Cl in ClCc1nc(-c2ccccc2)cs1 287.5, C-H in C (methane) 438.0; ΔH 752.7 - 725.5 = 27.2 kJ/mol